Relaxed molecules: calculated positions (Å); atoms in no particular order

atom x y z
H1 3.14 -0.92 3.20
C2 1.66 0.20 0.37
C3 -1.22 -0.56 -0.96
H4 -0.99 -0.11 2.45
H5 1.90 0.49 -0.65
C6 1.04 -0.56 2.97
H7 -0.40 1.41 -0.84
O8 -0.76 0.56 -3.34
H9 -0.40 -0.98 -1.53
C10 -0.76 0.64 -0.16
C11 0.03 -0.14 2.10
C12 2.67 -0.22 1.23
H13 0.79 -0.85 3.98
C14 0.33 0.24 0.80
H15 3.69 -0.24 0.88
H16 -2.65 1.07 -4.53
C17 2.36 -0.60 2.53
H18 -1.65 -1.32 -0.32
O19 -2.98 0.67 -3.71
H20 -1.61 1.05 0.39
C21 -1.89 0.36 -3.00
O22 -2.29 -0.20 -1.86

SMILES: O=C(O)OCCc1ccccc1


atom x y z
H1 -3.49 0.08 2.28
C2 2.70 2.73 -2.92
H3 3.57 0.43 -1.82
N4 1.57 -1.57 -0.01
H5 0.20 -3.07 1.32
O6 -4.75 -1.51 3.54
N7 0.63 0.61 -0.20
C8 -1.69 -2.80 2.29
H9 3.75 2.61 -2.66
H10 -0.74 2.69 -1.36
H11 2.40 1.94 -3.60
H12 -1.53 0.81 0.91
C13 -0.55 -1.09 1.03
H14 -1.76 -3.80 2.68
C15 0.62 -0.65 0.23
C16 2.72 0.13 -1.23
P17 1.67 2.78 -1.40
H18 -0.13 2.15 -2.94
H19 3.38 -1.89 -0.92
C20 -0.61 -2.39 1.53
C21 2.61 -1.16 -0.73
C22 1.68 1.01 -0.93
H23 -0.15 3.88 -2.53
C24 0.00 2.87 -2.14
N25 -3.86 -2.33 3.34
C26 -2.68 -0.60 2.06
O27 -3.86 -3.47 3.77
C28 -1.59 -0.20 1.30
C29 -2.71 -1.90 2.54
H30 2.60 3.70 -3.42

SMILES: CP(C)c1ccnc(-c2ccc([N+](=O)[O-])cc2)n1


atom x y z
C1 -0.81 1.08 0.47
C2 -2.05 -1.05 0.39
H3 -0.37 -0.67 1.61
C4 -1.24 -0.12 1.27
C5 0.25 1.17 -0.34
C6 1.22 0.09 -0.56
N7 3.17 -0.35 -1.52
H8 -1.46 1.95 0.54
N9 3.97 -1.10 -1.75
N10 2.33 0.56 -1.31
H11 0.44 2.10 -0.87
O12 1.12 -1.05 -0.16
H13 -1.86 0.18 2.11
H14 -1.52 -1.43 -0.50
O15 -3.19 -1.37 0.63

SMILES: [N-]=[N+]=NC(=O)/C=C\CC=O


atom x y z
H1 1.02 3.14 -1.84
H2 -2.97 -1.38 -0.75
H3 3.40 3.25 -0.50
H4 -1.62 -0.57 2.07
H5 -3.25 -2.41 0.66
C6 1.36 2.61 -0.96
H7 -2.68 -3.13 -0.84
H8 0.91 -1.25 -1.12
C9 2.37 1.73 0.80
C10 2.54 2.65 -0.27
C11 -0.14 -1.52 -1.26
B12 0.38 0.15 1.53
C13 -1.04 -0.38 1.17
H14 0.98 -0.29 2.47
H15 -0.19 -2.35 -1.96
H16 -1.59 0.29 0.51
C17 1.11 1.19 0.69
H18 3.09 1.47 1.56
H19 -0.67 -0.66 -1.68
P20 -0.87 -2.04 0.35
C21 -2.61 -2.25 -0.20
O22 0.49 1.75 -0.41

SMILES: CP(C)CBc1ccco1


atom x y z
C1 0.93 0.68 -0.96
C2 0.19 -0.33 -1.81
H3 1.87 -0.77 0.33
H4 0.84 -1.16 -2.11
H5 -1.80 -2.85 2.36
H6 1.84 0.86 0.98
H7 0.28 1.56 -0.84
H8 -0.92 -0.50 -3.72
H9 -3.25 -1.02 3.18
C10 1.24 0.12 0.44
C11 2.18 1.21 -1.64
C12 -0.43 0.24 -3.06
C13 -1.98 0.53 2.40
Cl14 3.38 -0.08 -1.97
H15 -0.63 -0.79 -1.24
H16 -0.54 1.85 1.52
H17 1.94 1.66 -2.60
C18 -0.82 0.82 1.70
C19 -1.53 -1.82 2.18
C20 -2.34 -0.80 2.64
C21 -0.37 -1.53 1.47
O22 -0.43 1.41 -3.35
H23 0.27 -2.33 1.12
H24 -2.60 1.33 2.76
H25 2.68 1.94 -1.01
C26 0.01 -0.21 1.22

SMILES: O=CC[C@H](CCl)Cc1ccccc1


atom x y z
C1 0.43 -0.70 1.95
H2 -2.63 1.23 -1.24
O3 1.08 1.61 1.51
O4 -0.76 1.24 -0.35
C5 2.11 -2.41 1.64
H6 -0.59 -0.44 2.20
C7 -0.22 2.02 1.82
H8 -3.16 -2.31 -0.39
C9 1.35 0.28 1.58
H10 -1.87 0.77 -3.44
H11 3.36 0.68 0.97
H12 -3.88 -0.61 -0.39
H13 -0.54 1.67 2.81
H14 0.09 -2.78 2.25
O15 -0.02 0.11 -3.06
C16 1.20 0.41 -2.41
H17 -0.79 2.00 -2.76
C18 2.66 -0.09 1.25
H19 4.04 -1.70 1.01
H20 1.42 1.48 -2.45
H21 1.20 0.09 -1.36
H22 2.40 -3.45 1.66
C23 -1.89 -0.76 -1.04
C24 0.82 -2.03 1.97
H25 -1.04 -1.41 -1.22
H26 1.98 -0.14 -2.94
O27 -2.46 1.58 1.09
C28 -1.69 0.69 -1.33
H29 -0.21 3.11 1.83
C30 -1.09 0.95 -2.70
C31 -3.04 -1.25 -0.58
C32 -1.28 1.58 0.82
C33 3.03 -1.42 1.28

SMILES: C=C[C@H](COC)OC(=O)COc1ccccc1


atom x y z
O1 -1.89 -0.69 -0.56
H2 -0.41 -1.46 1.47
C3 1.30 0.93 -1.47
H4 -3.91 -0.20 -0.60
C5 2.22 -0.46 0.35
H6 1.38 1.51 -3.49
H7 -3.40 -1.63 -1.53
C8 0.97 -0.08 -0.41
H9 -1.37 1.25 -1.02
H10 -1.04 -0.11 2.41
C11 -3.13 -0.62 -1.24
C12 -0.21 -0.43 1.79
H13 -2.19 1.02 0.54
H14 3.11 -0.63 -0.24
H15 3.23 -0.81 2.14
H16 -3.04 0.01 -2.14
H17 1.18 0.57 3.11
H18 0.70 -0.18 -3.16
C19 2.28 -0.57 1.68
H20 1.10 -1.16 3.35
C21 -1.45 0.58 -0.15
H22 0.18 1.46 0.86
H23 1.73 1.86 -1.11
C24 1.12 0.75 -2.77
C25 1.09 -0.39 2.58
C26 -0.11 0.45 0.54
H27 0.57 -0.97 -0.91

SMILES: C=C[C@H]1C=CCC[C@@H]1COC


atom x y z
C1 1.06 -1.63 2.25
C2 -1.13 1.59 -0.85
H3 -2.88 1.70 1.27
H4 0.09 -1.78 2.73
H5 1.53 -0.54 -3.34
H6 1.28 -2.49 1.62
H7 2.73 0.53 -0.35
H8 0.32 -1.56 -0.52
H9 3.45 0.00 1.17
H10 -0.82 2.05 0.09
N11 0.37 0.44 -2.27
H12 1.82 -1.56 3.03
C13 -3.30 1.28 0.36
H14 -3.01 0.74 -1.64
C15 -0.07 -0.64 -0.09
O16 1.20 -0.69 -2.45
C17 -0.22 0.42 -1.13
H18 -1.00 2.31 -1.65
C19 2.66 -0.21 0.45
H20 -4.33 0.97 0.39
P21 1.04 -0.07 1.29
H22 2.81 -1.20 0.02
C23 -2.56 1.17 -0.74
H24 -1.04 -0.83 0.36

SMILES: C=CC/C(CP(C)C)=N/O